Calculated proton affinities (gas phase, 298.15 K, ±0.5 kcal/mol):

CC(=O)OC(=O)CC#N

{"ion_formed": "CC(=[OH+])OC(=O)CC#N", "atom": "O", "proton_affinity_kcal_per_mol": 187.3}
{"ion_formed": "CC(=O)OC(=[OH+])CC#N", "atom": "O", "proton_affinity_kcal_per_mol": 186.6}
{"ion_formed": "CC(=O)OC(=O)CC#[NH+]", "atom": "N", "proton_affinity_kcal_per_mol": 185.7}

CC(=O)OC(=O)CC=O

{"ion_formed": "CC(=O)OC(=[OH+])CC=O", "atom": "O", "proton_affinity_kcal_per_mol": 200.1}
{"ion_formed": "CC(=[OH+])OC(=O)CC=O", "atom": "O", "proton_affinity_kcal_per_mol": 197.0}

CC(=O)OC(=O)CCO

{"ion_formed": "CC(=O)OC(=[OH+])CCO", "atom": "O", "proton_affinity_kcal_per_mol": 204.9}
{"ion_formed": "CC(=[OH+])OC(=O)CCO", "atom": "O", "proton_affinity_kcal_per_mol": 202.4}

CC(=O)OC(=O)CF

{"ion_formed": "CC(=[OH+])OC(=O)CF", "atom": "O", "proton_affinity_kcal_per_mol": 191.0}
{"ion_formed": "CC(=O)OC(=[OH+])CF", "atom": "O", "proton_affinity_kcal_per_mol": 190.8}

acetic anhydride (CC(=O)OC(C)=O)

{"ion_formed": "CC(=O)OC(C)=[OH+]", "atom": "O", "proton_affinity_kcal_per_mol": 199.2}

CC(=O)OCC(=O)CF

{"ion_formed": "CC(=[OH+])OCC(=O)CF", "atom": "O", "proton_affinity_kcal_per_mol": 196.8}
{"ion_formed": "CC(=O)[OH+]CC(=O)CF", "atom": "O", "proton_affinity_kcal_per_mol": 182.7}

CC(=O)[Si](C)(C)C

{"ion_formed": "CC(=[OH+])[Si](C)(C)C", "atom": "O", "proton_affinity_kcal_per_mol": 204.5}

CC(=O)c1ccncc1

{"ion_formed": "CC(=O)c1cc[nH+]cc1", "atom": "N", "proton_affinity_kcal_per_mol": 219.4}
{"ion_formed": "CC(=[OH+])c1ccncc1", "atom": "O", "proton_affinity_kcal_per_mol": 194.9}

CC(C)(C)CC(=O)CN

{"ion_formed": "CC(C)(C)CC(=O)C[NH3+]", "atom": "N", "proton_affinity_kcal_per_mol": 220.5}
{"ion_formed": "CC(C)(C)CC(=[OH+])CN", "atom": "O", "proton_affinity_kcal_per_mol": 214.1}

CC(C)(C)CC(=O)O

{"ion_formed": "CC(C)(C)CC(O)=[OH+]", "atom": "O", "proton_affinity_kcal_per_mol": 195.1}

CC(C)(C)CC=O

{"ion_formed": "CC(C)(C)CC=[OH+]", "atom": "O", "proton_affinity_kcal_per_mol": 191.4}